Computed positions (Å) and forces (kcal/mol/Å, ±0.2), one bond to hydrogen stretched or pressed. Atoms in the order of the SMILES, hydrogens last

molecule,bond,relaxed length (Å),length (Å),"force on H, away from its neighbour (kcal/mol/Å)",energy above the relaxed shape (kcal/mol)
C=CC[C@H]1COC(=O)[C@H]1OC(C)=O,C5–H20,1.087,1.195,-62.4,3.8
C#CCP(C)(C)=O,C6–H14,1.089,1.307,-92.7,12.3

C=CC[C@H]1COC(=O)[C@H]1OC(C)=O

atom x y z Fx Fy Fz
C1 2.861 -0.615 2.462 -0.7 0.3 -0.5
C2 2.528 -0.083 1.286 0.6 0.1 0.5
C3 1.126 0.194 0.849 -0.2 0.7 -0.3
C4 0.731 -0.667 -0.356 1.6 -1.1 2.2
C5 0.572 -2.138 0.028 35.1 -16.5 40.6
O6 -0.763 -2.257 0.567 2.1 -0.8 0.0
C7 -1.524 -1.233 0.122 -0.8 0.7 0.3
O8 -2.653 -1.045 0.460 0.8 -0.3 -0.2
C9 -0.684 -0.392 -0.833 -0.7 -0.4 -0.2
O10 -1.058 0.967 -0.768 0.0 -0.1 -0.2
C11 -1.991 1.365 -1.676 -0.1 0.7 0.6
C12 -2.433 2.765 -1.383 -0.9 -0.6 -0.8
O13 -2.384 0.670 -2.570 0.0 -0.2 -0.2
H14 2.106 -0.870 3.194 0.0 0.0 -0.1
H15 3.892 -0.799 2.725 0.5 0.0 0.1
H16 3.312 0.162 0.576 -0.1 -0.1 0.0
H17 0.434 0.010 1.674 -0.1 -0.1 0.1
H18 1.020 1.244 0.571 0.1 -0.4 0.1
H19 1.461 -0.549 -1.156 0.2 -0.2 -0.2
H20 1.336 -2.486 0.879 -39.6 18.0 -44.8
H21 0.656 -2.799 -0.835 1.2 -0.5 2.2
H22 -0.844 -0.775 -1.843 0.0 0.2 0.1
H23 -3.032 2.754 -0.474 0.0 0.0 0.0
H24 -3.028 3.135 -2.211 0.4 -0.2 0.5
H25 -1.572 3.405 -1.211 0.5 0.3 0.2

C#CCP(C)(C)=O

atom x y z Fx Fy Fz
C1 -0.238 -0.019 2.743 0.4 -1.2 -1.8
C2 0.044 -0.642 1.748 -0.3 0.9 1.3
C3 0.374 -1.339 0.515 -1.1 0.2 0.0
P4 0.189 -0.320 -0.991 5.1 -4.1 -0.8
C5 -1.507 0.272 -0.931 0.7 0.9 0.1
C6 1.214 1.124 -0.689 76.5 -23.4 3.9
O7 0.533 -1.079 -2.208 -1.1 0.8 0.9
H8 -0.482 0.505 3.632 -0.1 0.3 0.4
H9 -0.264 -2.214 0.377 0.0 0.2 0.0
H10 1.405 -1.690 0.527 0.7 0.0 -0.2
H11 -2.178 -0.577 -1.042 0.1 -0.3 -0.1
H12 -1.715 0.783 0.007 -0.3 0.2 0.2
H13 -1.666 0.953 -1.765 -0.3 0.4 -0.3
H14 2.465 0.749 -0.640 -88.8 26.5 -3.7
H15 1.090 1.817 -1.518 4.3 -0.4 -0.7
H16 0.942 1.614 0.244 4.1 -0.9 0.7